Computed conformers (isolated molecules, atoms numbered as in the SMILES, hydrogens last, from a machine-learned potential, ±0.1 kcal/mol):

CO[C@](O)(COC(C)=O)c1ccc(N)cc1

{"conformer": "1", "shape": "C1-O2-C3-O4 -60°; O2-C3-O4-H20 -68°; O2-C3-C5-O6 65°; C3-C5-O6-C7 -109°; C5-O6-C7-C8 172°", "relative_energy_kcal_per_mol": 0.00}
{"conformer": "2", "shape": "C1-O2-C3-O4 -58°; O2-C3-O4-H20 -69°; O2-C3-C5-O6 69°; C3-C5-O6-C7 -175°; C5-O6-C7-C8 -179°", "relative_energy_kcal_per_mol": 0.15}
{"conformer": "3", "shape": "C1-O2-C3-O4 -61°; O2-C3-O4-H20 -63°; O2-C3-C5-O6 -179°; C3-C5-O6-C7 106°; C5-O6-C7-C8 -173°", "relative_energy_kcal_per_mol": 1.26}
{"conformer": "4", "shape": "C1-O2-C3-O4 64°; O2-C3-O4-H20 70°; O2-C3-C5-O6 -55°; C3-C5-O6-C7 -174°; C5-O6-C7-C8 179°", "relative_energy_kcal_per_mol": 1.99}
{"conformer": "5", "shape": "C1-O2-C3-O4 -62°; O2-C3-O4-H20 -56°; O2-C3-C5-O6 -64°; C3-C5-O6-C7 -179°; C5-O6-C7-C8 179°", "relative_energy_kcal_per_mol": 2.22}

CO[C@](O)(COC(C)=O)c1ccc([N+](=O)[O-])cc1

{"conformer": "1", "shape": "C1-O2-C3-O4 -56°; O2-C3-O4-H22 -85°; O2-C3-C5-O6 179°; C3-C5-O6-C7 -89°; C5-O6-C7-C8 -176°; hydrogen bond O4-H···O9 2.04 Å", "relative_energy_kcal_per_mol": 0.00}
{"conformer": "2", "shape": "C1-O2-C3-O4 -55°; O2-C3-O4-H22 -78°; O2-C3-C5-O6 34°; C3-C5-O6-C7 70°; C5-O6-C7-C8 176°; hydrogen bond O4-H···O9 1.79 Å", "relative_energy_kcal_per_mol": 0.53}
{"conformer": "3", "shape": "C1-O2-C3-O4 -58°; O2-C3-O4-H22 -70°; O2-C3-C5-O6 66°; C3-C5-O6-C7 -109°; C5-O6-C7-C8 174°", "relative_energy_kcal_per_mol": 1.54}
{"conformer": "4", "shape": "C1-O2-C3-O4 -57°; O2-C3-O4-H22 -70°; O2-C3-C5-O6 70°; C3-C5-O6-C7 -173°; C5-O6-C7-C8 -180°", "relative_energy_kcal_per_mol": 1.69}
{"conformer": "5", "shape": "C1-O2-C3-O4 43°; O2-C3-O4-H22 -101°; O2-C3-C5-O6 -177°; C3-C5-O6-C7 -88°; C5-O6-C7-C8 -175°; hydrogen bond O4-H···O9 1.94 Å", "relative_energy_kcal_per_mol": 2.96}

CO[C@](O)(COC(F)(F)F)B(O)O

{"conformer": "1", "shape": "C1-O2-C3-O4 -68°; O2-C3-O4-H17 -65°; O2-C3-C5-O6 68°; C3-C5-O6-C7 176°; C5-O6-C7-F8 -60°; hydrogen bond O12-H···O4 2.14 Å", "relative_energy_kcal_per_mol": 0.00}
{"conformer": "2", "shape": "C1-O2-C3-O4 -71°; O2-C3-O4-H17 -59°; O2-C3-C5-O6 -179°; C3-C5-O6-C7 171°; C5-O6-C7-F8 58°; hydrogen bond O12-H···O4 2.16 Å", "relative_energy_kcal_per_mol": 0.37}
{"conformer": "3", "shape": "C1-O2-C3-O4 64°; O2-C3-O4-H17 61°; O2-C3-C5-O6 -57°; C3-C5-O6-C7 -177°; C5-O6-C7-F8 60°; hydrogen bond O12-H···O2 2.23 Å", "relative_energy_kcal_per_mol": 3.00}
{"conformer": "4", "shape": "C1-O2-C3-O4 65°; O2-C3-O4-H17 51°; O2-C3-C5-O6 -166°; C3-C5-O6-C7 180°; C5-O6-C7-F8 -60°", "relative_energy_kcal_per_mol": 4.58}
{"conformer": "5", "shape": "C1-O2-C3-O4 64°; O2-C3-O4-H17 71°; O2-C3-C5-O6 -50°; C3-C5-O6-C7 -180°; C5-O6-C7-F8 59°", "relative_energy_kcal_per_mol": 7.01}

CO[C@](O)(COC(F)(F)F)C(=O)O

{"conformer": "1", "shape": "C1-O2-C3-O4 -58°; O2-C3-O4-H17 118°; O2-C3-C5-O6 -170°; C3-C5-O6-C7 -179°; C5-O6-C7-F8 -180°; hydrogen bond O4-H···O12 2.03 Å", "relative_energy_kcal_per_mol": 0.00}
{"conformer": "2", "shape": "C1-O2-C3-O4 -59°; O2-C3-O4-H17 120°; O2-C3-C5-O6 -58°; C3-C5-O6-C7 174°; C5-O6-C7-F8 179°; hydrogen bond O4-H···O12 1.99 Å; hydrogen bond O13-H···O6 2.08 Å", "relative_energy_kcal_per_mol": 0.58}
{"conformer": "3", "shape": "C1-O2-C3-O4 56°; O2-C3-O4-H17 94°; O2-C3-C5-O6 -166°; C3-C5-O6-C7 175°; C5-O6-C7-F8 -61°; hydrogen bond O4-H···O12 2.08 Å", "relative_energy_kcal_per_mol": 1.76}
{"conformer": "4", "shape": "C1-O2-C3-O4 -57°; O2-C3-O4-H17 117°; O2-C3-C5-O6 -164°; C3-C5-O6-C7 -85°; C5-O6-C7-F8 -33°; hydrogen bond O4-H···O12 2.04 Å", "relative_energy_kcal_per_mol": 1.79}
{"conformer": "5", "shape": "C1-O2-C3-O4 61°; O2-C3-O4-H17 89°; O2-C3-C5-O6 -42°; C3-C5-O6-C7 -179°; C5-O6-C7-F8 179°; hydrogen bond O4-H···O12 2.08 Å", "relative_energy_kcal_per_mol": 2.58}

CO[C@](O)(COC(F)(F)F)C1CC1

{"conformer": "1", "shape": "C1-O2-C3-O4 -62°; O2-C3-O4-H17 -67°; O2-C3-C5-O6 69°; C3-C5-O6-C7 -178°; C5-O6-C7-F8 62°; hydrogen bond O4-H···O6 2.21 Å", "relative_energy_kcal_per_mol": 0.00}
{"conformer": "2", "shape": "C1-O2-C3-O4 -71°; O2-C3-O4-H17 -48°; O2-C3-C5-O6 -67°; C3-C5-O6-C7 -180°; C5-O6-C7-F8 -180°", "relative_energy_kcal_per_mol": 1.38}
{"conformer": "3", "shape": "C1-O2-C3-O4 56°; O2-C3-O4-H17 79°; O2-C3-C5-O6 -170°; C3-C5-O6-C7 -172°; C5-O6-C7-F8 -179°", "relative_energy_kcal_per_mol": 1.67}
{"conformer": "4", "shape": "C1-O2-C3-O4 -63°; O2-C3-O4-H17 -144°; O2-C3-C5-O6 167°; C3-C5-O6-C7 176°; C5-O6-C7-F8 -63°; hydrogen bond O4-H···O6 2.15 Å", "relative_energy_kcal_per_mol": 2.51}
{"conformer": "5", "shape": "C1-O2-C3-O4 -33°; O2-C3-O4-H17 -72°; O2-C3-C5-O6 73°; C3-C5-O6-C7 -175°; C5-O6-C7-F8 -178°; hydrogen bond O4-H···O6 2.15 Å", "relative_energy_kcal_per_mol": 2.61}

CO[C@](O)(COC(F)(F)F)Oc1ccccc1

{"conformer": "1", "shape": "C1-O2-C3-O4 -56°; O2-C3-O4-H21 168°; O2-C3-C5-O6 177°; C3-C5-O6-C7 173°; C5-O6-C7-F8 58°", "relative_energy_kcal_per_mol": 0.00}
{"conformer": "2", "shape": "C1-O2-C3-O4 179°; O2-C3-O4-H21 28°; O2-C3-C5-O6 46°; C3-C5-O6-C7 179°; C5-O6-C7-F8 59°", "relative_energy_kcal_per_mol": 1.93}
{"conformer": "3", "shape": "C1-O2-C3-O4 -59°; O2-C3-O4-H21 -169°; O2-C3-C5-O6 170°; C3-C5-O6-C7 164°; C5-O6-C7-F8 178°", "relative_energy_kcal_per_mol": 2.45}
{"conformer": "4", "shape": "C1-O2-C3-O4 -177°; O2-C3-O4-H21 36°; O2-C3-C5-O6 -75°; C3-C5-O6-C7 -166°; C5-O6-C7-F8 -180°", "relative_energy_kcal_per_mol": 2.45}
{"conformer": "5", "shape": "C1-O2-C3-O4 63°; O2-C3-O4-H21 60°; O2-C3-C5-O6 -48°; C3-C5-O6-C7 177°; C5-O6-C7-F8 179°", "relative_energy_kcal_per_mol": 2.84}